Distorted molecules, calculated positions (bohr) and forces (hartree/bohr, ±0.00018). Atoms in the order of the SMILES, hydrogens last

# C/N=C\Cc1ccc(N)cc1

Energy above the relaxed shape: 0.2929 hartree

Positions:
C1 -7.079 0.962 3.222
N2 -4.990 2.935 2.856
C3 -2.907 1.846 2.270
C4 -2.061 -0.776 1.548
C5 0.420 -0.644 -0.089
C6 0.511 0.386 -2.989
C7 2.654 0.266 -3.865
C8 5.091 -0.961 -2.432
N9 7.178 -0.959 -3.924
C10 4.831 -1.525 -0.215
C11 2.525 -1.578 0.835
H12 -8.814 1.835 4.603
H13 -7.824 0.010 1.498
H14 -6.496 -0.637 4.102
H15 -1.118 3.687 1.771
H16 -3.786 -1.315 0.738
H17 -1.982 -1.925 3.318
H18 -1.380 1.011 -3.599
H19 2.792 1.203 -5.388
H20 8.799 -1.223 -2.514
H21 7.309 0.336 -5.181
H22 6.218 -2.044 0.516
H23 2.137 -2.309 3.144

Forces:
C1 -0.0554 0.0638 0.0089
N2 -0.0152 -0.0559 -0.0016
C3 0.0619 0.1034 -0.0182
C4 0.0193 0.0252 0.0143
C5 -0.0715 0.0066 -0.0520
C6 -0.1626 -0.0326 0.1748
C7 0.1619 -0.0767 0.0508
C8 -0.0770 0.1115 -0.2296
N9 0.0706 -0.0626 0.0910
C10 -0.1528 0.0169 0.0199
C11 -0.0645 -0.0250 0.1394
H12 0.0492 -0.0225 -0.0476
H13 -0.0018 0.0268 -0.0003
H14 0.0282 -0.0435 0.0422
H15 -0.0491 -0.0591 0.0183
H16 -0.0173 -0.0273 -0.0318
H17 0.0122 0.0056 -0.0147
H18 0.0216 0.0051 -0.0094
H19 0.0354 0.0560 -0.1261
H20 -0.0427 0.0158 -0.0645
H21 0.0102 0.0375 -0.0287
H22 0.2155 -0.0873 0.1358
H23 0.0241 0.0185 -0.0706

Bond to hydrogen, length, relaxed length, force on H away from its neighbour:
C1–H12 2.383 2.051 -0.0716
C1–H13 2.106 2.062 -0.0112
C1–H14 1.916 2.064 0.0643
C3–H15 2.615 2.056 -0.0787
C4–H16 1.980 2.067 0.0355
C4–H17 2.112 2.067 -0.0149
C6–H18 2.083 2.048 -0.0153
C7–H19 1.793 2.044 0.1391
N9–H20 2.165 1.901 -0.0759
N9–H21 1.809 1.904 0.0475
C10–H22 1.652 2.047 0.2685
C11–H23 2.453 2.046 -0.0758

# CC#C[C@H](O)/C=C/C(=O)B(O)O

Energy above the relaxed shape: 0.0849 hartree

Positions:
C1 1.380 7.732 -1.383
C2 1.024 5.141 -1.982
C3 0.919 2.849 -2.662
C4 0.448 0.231 -3.342
O5 -1.286 -0.217 -5.216
C6 0.122 -1.594 -1.210
C7 0.110 -0.718 1.289
C8 -0.366 -2.498 3.354
O9 -0.365 -1.576 5.720
B10 -0.801 -5.623 3.057
O11 -0.924 -6.657 0.989
O12 -1.282 -6.665 5.420
H13 -0.604 8.445 -0.273
H14 1.481 8.934 -3.068
H15 2.822 8.093 -0.084
H16 2.321 -0.363 -4.446
H17 -2.945 0.650 -4.523
H18 -0.188 -3.502 -1.542
H19 0.344 1.219 1.841
H20 -1.100 -8.518 1.128
H21 -1.178 -5.304 6.824

Forces:
C1 -0.0860 0.0396 0.0149
C2 0.0006 -0.1133 -0.0351
C3 -0.0084 0.0965 0.0320
C4 0.0817 -0.0315 -0.0241
O5 -0.0898 0.0387 0.0097
C6 0.0040 0.0686 0.0678
C7 -0.0080 -0.0375 -0.0334
C8 0.0085 0.0251 0.0803
O9 -0.0029 -0.0417 -0.0956
B10 -0.0056 0.1049 0.1706
O11 -0.0039 -0.1060 -0.1211
O12 0.0079 0.0250 0.0127
H13 0.0533 -0.0167 -0.0294
H14 0.0043 -0.0040 0.0055
H15 0.0256 0.0042 0.0159
H16 -0.0286 0.0075 0.0270
H17 0.0490 -0.0313 -0.0292
H18 -0.0037 -0.0287 -0.0130
H19 0.0023 0.0065 -0.0042
H20 -0.0004 0.0252 -0.0060
H21 0.0002 -0.0309 -0.0454

Bond to hydrogen, length, relaxed length, force on H away from its neighbour:
C1–H13 2.383 2.057 -0.0631
C1–H14 2.072 2.055 -0.0066
C1–H15 1.974 2.056 0.0299
C4–H16 2.254 2.063 -0.0390
O5–H17 1.996 1.816 -0.0645
C6–H18 1.961 2.046 0.0307
C7–H19 2.028 2.047 0.0053
O11–H20 1.874 1.815 -0.0254
O12–H21 1.958 1.828 -0.0540